Calculated conformers of CC#C[C@@H]1CCC=C[C@H]1B(O)O (isolated molecules, atoms numbered as in the SMILES, hydrogens last, from a machine-learned potential, ±0.1 kcal/mol)

conformer,shape,ΔE (kcal/mol)
1,C8-C9-B10-O11 -22°; C9-B10-O11-H24 -177°; C9-B10-O12-H25 1°,0.00
2,C8-C9-B10-O11 -1°; C9-B10-O11-H24 3°; C9-B10-O12-H25 -4°,2.45
3,C8-C9-B10-O11 88°; C9-B10-O11-H24 -178°; C9-B10-O12-H25 -5°,3.12
4,C8-C9-B10-O11 99°; C9-B10-O11-H24 -179°; C9-B10-O12-H25 176°,5.59